# Calculated geometry (isolated molecules, Å, at the energy minimum)

25
C9H14O2
H 0.18 -0.04 -3.23
C -0.08 -2.25 1.43
H 1.81 0.03 -1.56
C -0.98 3.17 1.03
H -2.72 1.84 -0.27
H -0.21 3.71 1.57
C 0.40 1.21 1.15
C 0.85 -0.05 0.99
C -0.83 1.87 0.72
C 1.33 -0.90 -1.90
C 1.12 -1.84 -0.74
H 1.08 1.88 1.68
H 1.98 -1.37 -2.64
H 2.08 -2.10 -0.31
C -1.91 1.15 -0.03
H 1.83 -0.26 1.41
H -1.86 3.72 0.74
O 0.42 -3.34 1.51
H -2.33 0.33 0.56
H -1.53 0.73 -0.96
H 0.67 -2.77 -1.10
O 0.05 -0.61 -2.47
C 0.22 -1.24 0.33
H -0.74 -0.97 -0.11
H -0.81 -1.90 2.18
SMILES: C=C(C)/C=C\[C@H](C=O)CCO

15
C6H8O
C 1.10 0.79 -1.37
H 0.07 -1.50 1.64
H 0.57 -1.84 -1.37
H -1.58 1.94 1.94
C -1.45 1.42 0.99
H 1.99 1.00 -0.75
O 1.09 1.04 -2.54
H -2.30 1.38 0.33
H -0.93 0.21 -1.27
H 0.54 0.90 1.35
C -0.05 0.13 -0.62
C 0.31 -1.32 -0.45
C -0.29 0.85 0.67
H 0.60 -3.02 0.74
C 0.33 -1.98 0.71
SMILES: C=CC(C=C)C=O

14
C5H6O3
C 0.16 1.49 0.66
O -0.40 1.85 1.66
H 2.71 -1.39 -1.14
H 1.17 -1.26 0.76
H -0.44 0.55 -1.13
C 1.00 -0.68 -0.14
C -0.19 0.22 -0.12
H -3.26 -0.27 0.58
C 1.84 -0.76 -1.18
H 1.67 -0.19 -2.08
O -1.36 -1.33 1.30
H 1.02 2.04 0.24
O -2.54 0.15 0.09
C -1.40 -0.43 0.51
SMILES: C=C[C@H](C=O)C(=O)O

20
C7H12O
C 1.09 -1.53 -0.79
H -0.10 -1.43 1.74
H 0.71 -2.40 -1.36
O 2.27 -1.41 -0.56
H 1.57 2.48 -0.74
H -0.96 1.16 1.65
C 1.18 1.51 -1.05
H -0.71 -0.46 -1.11
C -1.88 -1.87 0.74
H 1.34 0.60 0.88
H -2.32 -2.41 1.57
C -0.54 1.63 0.76
H 0.42 1.69 -1.82
C -0.67 -1.33 0.82
H -1.35 1.79 0.05
H 2.00 0.95 -1.49
C 0.56 0.78 0.13
C 0.01 -0.58 -0.29
H -0.15 2.61 1.05
H -2.48 -1.78 -0.16
SMILES: C=C[C@H](C=O)C(C)C